**Computed geometry (isolated molecules, Å, at the energy minimum)**

26
C8H12F3NO2
C -0.502 -0.466 -0.000
H 1.431 1.803 -1.752
C -0.717 1.694 -1.871
H 0.617 2.123 -0.241
H -1.641 -0.701 -1.816
H 1.628 -1.731 1.505
H -0.972 1.118 1.240
O 2.816 0.703 0.262
F -2.495 -0.923 2.031
H 3.297 -1.681 0.914
H -0.437 -1.542 0.164
N -0.586 0.184 1.311
F -1.319 0.228 3.416
H -0.701 1.162 -2.830
F -0.570 -1.645 2.623
C -1.722 -0.159 -0.866
H 0.857 -0.580 -1.631
H -0.906 2.747 -2.064
O -1.821 1.230 -1.103
C -1.234 -0.522 2.322
H 1.991 -2.338 -0.108
C 0.755 0.033 -0.726
C 0.592 1.493 -1.131
H -2.639 -0.458 -0.364
C 2.022 -0.193 0.085
C 2.256 -1.578 0.627
SMILES: CC(=O)[C@@H]1CCOC[C@@H]1NC(F)(F)F

26
C8H12F3NO2
C 1.202 0.838 -1.109
H -1.095 1.845 0.939
H 1.225 0.924 -2.196
C 1.032 2.215 -0.495
C -0.076 -0.054 0.857
F -0.593 -1.002 3.430
H -0.257 -0.934 -3.249
F -2.243 0.279 2.958
F -2.466 -1.862 2.792
H -0.189 1.457 2.412
H -1.159 -1.772 0.906
C -0.173 1.397 1.328
O 0.955 2.138 0.912
H 1.434 -1.332 -2.980
H 0.826 -0.494 1.295
H 2.156 0.418 -0.784
C 0.237 -1.478 -1.223
C 0.055 -0.077 -0.664
H 1.884 2.853 -0.722
O 0.251 -2.457 -0.505
H -0.880 0.311 -1.088
C 0.413 -1.606 -2.714
H 0.237 -2.635 -3.010
C -1.630 -0.848 2.577
H 0.125 2.691 -0.891
N -1.272 -0.818 1.226
SMILES: CC(=O)[C@@H]1CCOC[C@H]1NC(F)(F)F

56
C18H32N2O2S2
C -1.484 -1.773 0.390
C 0.623 -0.448 0.850
N -1.882 -0.907 -0.728
H 1.200 0.069 1.617
C -5.270 1.679 -0.419
C 4.426 1.793 1.024
C 6.071 1.555 -0.909
H 1.294 -3.227 -1.102
H -5.770 -1.770 1.041
C -0.629 -2.903 -0.176
C 0.684 -2.387 -0.758
O -6.652 1.029 2.018
H 4.256 0.765 1.339
H -5.884 1.033 -1.049
N 2.752 -1.047 -0.225
S -3.030 1.096 -1.946
H 5.161 -0.346 -0.487
H -3.597 3.025 -0.638
H 2.885 -0.899 -2.349
S 3.223 2.176 -0.266
H 0.469 -1.764 -1.627
C -2.699 0.202 -0.402
H -6.577 -1.417 2.600
H -4.577 2.864 -2.093
C -5.740 -1.175 1.953
H -4.795 -1.408 2.443
H 1.691 0.135 -1.585
H 6.120 3.066 0.634
H 5.886 2.388 -1.589
H 6.531 1.456 1.204
H 7.109 1.253 -1.052
H 5.454 -0.075 -2.198
C 3.689 0.882 -1.470
C -4.168 2.319 -1.244
H -1.274 -0.197 1.864
C 5.861 2.012 0.543
C 2.693 -0.275 -1.465
C -0.676 -0.998 1.427
C 1.475 -1.570 0.268
H -5.911 2.446 0.016
H -4.073 1.499 1.356
H -2.341 -1.459 -1.444
H -0.427 -3.612 0.631
H -2.365 -2.200 0.880
O -3.897 -0.222 0.235
C 5.131 0.411 -1.274
H -2.171 0.878 0.278
H -0.453 -1.689 2.245
H 3.389 -1.823 -0.346
C -5.789 0.285 1.609
H 3.618 1.380 -2.440
H 4.189 2.444 1.864
H 1.734 -2.239 1.097
C -4.689 0.849 0.716
H 0.397 0.287 0.076
H -1.193 -3.448 -0.938
SMILES: CC(=O)[C@@H]1CCS[C@H](N[C@H]2CC[C@@H](NC[C@@H]3CCCCS3)CC2)O1

27
C8H15OPS2
C 3.183 -2.104 -0.393
H -1.068 3.142 -0.149
H 3.415 -1.414 -1.203
C 0.838 -2.642 -1.852
C -1.172 1.214 0.736
H 1.287 2.375 0.239
H -1.309 1.843 -1.307
H 1.114 -3.666 -2.103
C 0.874 -0.535 0.075
C -2.642 1.391 1.114
H 1.371 -0.189 0.987
H 3.647 -1.748 0.526
H -4.127 0.954 2.571
C -3.168 0.557 2.252
C -0.764 2.125 -0.407
P 1.379 -2.318 -0.130
H -0.246 -2.558 -1.913
H 1.288 -1.962 -2.575
O -3.337 2.185 0.522
H -3.295 -0.473 1.920
S 1.358 0.534 -1.292
H -0.584 1.446 1.633
H -2.462 0.539 3.080
C 0.733 2.110 -0.666
H 0.993 2.836 -1.436
H 3.604 -3.083 -0.623
S -0.909 -0.557 0.393
SMILES: CC(=O)[C@@H]1CCS[C@H](P(C)C)S1

18
C6H10OS
H 1.493 2.115 -1.033
O -1.385 1.572 0.217
H 1.497 1.986 0.724
H 1.530 -1.652 -0.733
C 1.230 -0.792 -0.137
H -2.132 -0.674 -0.579
H -1.552 -0.659 1.726
H 0.078 -0.048 -1.805
S 0.754 -1.317 1.537
C -1.030 -1.406 1.135
C 0.873 2.208 -0.143
H -1.406 -2.394 1.388
H 2.072 -0.109 -0.065
C -0.285 1.244 -0.168
C -1.160 -1.109 -0.359
C -0.028 -0.156 -0.720
H -1.044 -2.028 -0.934
H 0.492 3.221 -0.050
SMILES: CC(=O)[C@@H]1CCSC1

26
C8H15NOS
H -0.067 0.580 -3.182
H -1.380 1.447 -2.357
C 2.630 0.582 0.593
C 0.280 0.114 0.990
N -0.669 -0.211 -1.300
H 1.744 0.398 2.569
H -0.310 1.602 -0.437
H -1.612 -1.548 2.300
C -0.154 -1.547 -1.557
C 1.497 0.800 1.586
C -2.033 -0.683 1.786
H 0.807 -1.528 -2.083
H -0.881 -2.080 -2.167
H -2.930 -0.346 2.296
O -1.210 1.514 2.211
H 0.443 -0.965 0.976
H -2.264 -0.990 0.764
H -1.696 -0.119 -3.115
S 1.908 0.886 -1.047
C -0.963 0.461 -2.557
H 3.012 -0.437 0.647
H -0.029 -2.100 -0.629
C 0.152 0.615 -0.456
H 3.455 1.274 0.743
H 1.285 1.863 1.698
C -1.015 0.420 1.730
SMILES: CC(=O)[C@@H]1CCS[C@H]1N(C)C